**Computed acidities (gas phase, 298.15 K, ±2 kJ/mol)**

NCN1CCN(Cc2ccccc2)CC1:

ion formed                 atom  deprotonation enthalpy (kJ/mol)
[NH-]CN1CCN(Cc2ccccc2)CC1  N     1622.0

C=COC(C#CC)C=CO:

ion formed          atom  deprotonation enthalpy (kJ/mol)
C=COC(C#CC)C=C[O-]  O     1434.3

C1CC1C1NC1C1CO1:

ion formed          atom  deprotonation enthalpy (kJ/mol)
C1CC1C1[N-]C1C1CO1  N     1582.0

CN(C)CNC(=O)OCN:

ion formed          atom  deprotonation enthalpy (kJ/mol)
CN(C)C[N-]C(=O)OCN  N     1494.9

CC(=O)CC(O)c1ccc(F)cc1:

ion formed                   atom  deprotonation enthalpy (kJ/mol)
[CH2-]C(=O)CC(O)c1ccc(F)cc1  C     1466.3
CC(=O)[CH-]C(O)c1ccc(F)cc1   C     1469.1
CC(=O)CC([O-])c1ccc(F)cc1    O     1490.4

OCC1CN=NN1:

ion formed     atom  deprotonation enthalpy (kJ/mol)
OCC1CN=N[N-]1  N     1469.9
[O-]CC1CN=NN1  O     1509.5